Binding of pairs of molecules, calculated (isolated molecules, best geometry found, against the relaxed molecules far apart, ±0.1 kcal/mol)

pair: interaction energy (kcal/mol)
CP(C)/C=C/S with phenol, Oc1ccccc1: -6.8